Computed deprotonation enthalpies (isolated molecules, 298.15 K, ±0.6 kcal/mol)

CC(=O)NCC(CO)OC(C)=O

ion formed: atom, deprotonation enthalpy (kcal/mol)
CC(=O)[N-]CC(CO)OC(C)=O: N, 351.5
[CH2-]C(=O)OC(CO)CNC(C)=O: C, 351.9
[CH2-]C(=O)NCC(CO)OC(C)=O: C, 367.6

CC(=O)NCC(OC(C)=O)C(C)(C)C

CC(=O)[N-]CC(OC(C)=O)C(C)(C)C: N, 353.6
[CH2-]C(=O)OC(CNC(C)=O)C(C)(C)C: C, 356.0
[CH2-]C(=O)NCC(OC(C)=O)C(C)(C)C: C, 371.7

CC(=O)OC(Br)CC1CCC1

[CH2-]C(=O)OC(Br)CC1CCC1: C, 357.7

CC(=O)OC(Br)COc1ccccc1

[CH2-]C(=O)OC(Br)COc1ccccc1: C, 355.5